# Geometry and vibrations of COC(=O)[C@H]1CC[C@@H]([SiH3])C1, C7H14O2Si, computed (isolated molecules, Å, at the energy minimum)

Frequencies (harmonic, cm-1): 14, 30, 94, 135, 142, 159, 168, 219, 270, 310, 344, 392, 441, 611, 630, 640, 674, 769, 796, 849, 863, 928, 939, 946, 962, 964, 969, 975, 1035, 1041, 1081, 1106, 1172, 1184, 1186, 1213, 1232, 1238, 1260, 1285, 1315, 1342, 1349, 1356, 1399, 1479, 1489, 1493, 1496, 1508, 1509, 1791, 2240, 2243, 2246, 3008, 3025, 3035, 3062, 3065, 3087, 3101, 3114, 3128, 3146, 3179
Zero-point energy: 523 kJ/mol
Entropy at 298.15 K (vibrations below 60 cm^-1 counted as 60): 446.4 J/(mol K)
Rotational constants (GHz): 2.335, 0.561, 0.504

24
C7H14O2Si
C 0.834 -1.410 0.767
C -0.405 0.408 1.763
H 0.263 0.496 -3.945
H -1.158 -0.443 -4.482
H 1.307 -0.572 2.744
H 1.772 -1.659 0.277
H -1.050 -1.664 -0.313
H 0.418 -1.244 -4.226
H 0.477 -2.296 1.290
O 1.481 -0.645 -1.939
C -0.226 -0.954 -0.254
C 0.320 -0.773 -1.644
C -0.763 0.405 0.273
H -0.088 2.030 3.982
H 1.721 0.465 1.380
C -0.252 -0.459 -3.887
H -1.100 -0.254 2.293
H -1.826 0.532 0.078
H -1.818 2.683 2.452
O -0.678 -0.713 -2.544
C 0.982 -0.247 1.757
Si -0.463 2.102 2.554
H -0.235 1.222 -0.229
H 0.488 2.990 1.853